Bonds broken and formed (calculated, isolated molecules, 298.15 K, bond dissociation enthalpies in kJ/mol, from a machine-learned potential, ±2 kJ/mol)

C=CC(CO)OCC=CP(C)C + [H][H] -> CP(C)C=CCO + C=CCCO
Broken: O-C in C=CC(CO)OCC=CP(C)C 318.7, H-H in [H][H] 435.4
Formed: O-H in CP(C)C=CCO 442.7, C-H in C=CCCO 366.5
ΔH = 754.1 - 809.2 = -55.1 kJ/mol